Relaxed molecules, calculated positions (Å). Atoms in the order of the SMILES, hydrogens last

atom x y z
C1 1.423 0.705 3.760
O2 0.686 -0.358 3.139
C3 1.201 -0.783 1.973
O4 2.193 -0.312 1.476
C5 0.350 -1.870 1.375
B6 -0.911 -1.226 0.668
C7 -0.804 -0.426 -0.651
C8 -1.972 0.084 -1.241
C9 -1.934 0.801 -2.427
C10 -0.701 1.025 -3.044
C11 -0.646 1.768 -4.271
N12 -0.603 2.365 -5.263
C13 0.480 0.537 -2.477
C14 0.422 -0.184 -1.295
H15 2.443 0.389 3.958
H16 1.439 1.578 3.114
H17 0.899 0.918 4.684
H18 0.046 -2.552 2.165
H19 0.973 -2.395 0.651
H20 -1.991 -1.346 1.160
H21 -2.924 -0.088 -0.755
H22 -2.836 1.187 -2.878
H23 1.424 0.727 -2.966
H24 1.340 -0.546 -0.855

Bonds of each atom but hydrogen, with their lengths:
C1: O2 1.435, H15 1.086, H16 1.086, H17 1.083
O2: C1 1.435, C3 1.344
C3: O2 1.344, O4 1.205, C5 1.504
O4: C3 1.205
C5: C3 1.504, B6 1.583, H18 1.087, H19 1.090
B6: C5 1.583, C7 1.546, H20 1.193
C7: B6 1.546, C8 1.404, C14 1.406
C8: C7 1.404, C9 1.386, H21 1.083
C9: C8 1.386, C10 1.397, H22 1.080
C10: C9 1.397, C11 1.435, C13 1.398
C11: C10 1.435, N12 1.159
N12: C11 1.159
C13: C10 1.398, C14 1.386, H23 1.080
C14: C7 1.406, C13 1.386, H24 1.080

Double bond: C3=O4
Triple bond: C11#N12
Aromatic bonds: C7:C8, C7:C14, C8:C9, C9:C10, C10:C13, C13:C14

SMILES: COC(=O)CBc1ccc(C#N)cc1

---

atom x y z
C1 -4.330 -1.489 -2.417
C2 -3.909 -0.803 -1.356
C3 -3.286 -1.435 -0.149
O4 -2.018 -0.882 0.156
C5 -1.028 -1.271 -0.767
C6 0.278 -0.624 -0.442
C7 0.494 0.237 0.558
Si8 2.139 1.027 0.907
C9 3.413 0.390 -0.302
C10 1.983 2.882 0.736
C11 2.668 0.619 2.653
H12 -4.228 -2.566 -2.462
H13 -4.793 -0.999 -3.262
H14 -4.007 0.276 -1.328
H15 -3.900 -1.248 0.732
H16 -3.208 -2.519 -0.292
H17 -1.325 -1.002 -1.788
H18 -0.913 -2.363 -0.750
H19 1.087 -0.909 -1.109
H20 -0.365 0.473 1.182
H21 4.382 0.851 -0.106
H22 3.139 0.622 -1.332
H23 3.538 -0.690 -0.221
H24 1.709 3.159 -0.283
H25 2.924 3.379 0.979
H26 1.218 3.276 1.406
H27 1.925 0.957 3.377
H28 2.794 -0.456 2.784
H29 3.615 1.103 2.898

Bonds of each atom but hydrogen, with their lengths:
C1: C2 1.332, H12 1.083, H13 1.081
C2: C1 1.332, C3 1.498, H14 1.084
C3: C2 1.498, O4 1.417, H15 1.090, H16 1.096
O4: C3 1.417, C5 1.408
C5: O4 1.408, C6 1.493, H17 1.097, H18 1.098
C6: C5 1.493, C7 1.337, H19 1.087
C7: C6 1.337, Si8 1.858, H20 1.088
Si8: C7 1.858, C9 1.868, C10 1.869, C11 1.869
C9: Si8 1.868, H21 1.091, H22 1.091, H23 1.090
C10: Si8 1.869, H24 1.091, H25 1.092, H26 1.091
C11: Si8 1.869, H27 1.091, H28 1.090, H29 1.091

Double bonds: C1=C2, C6=C7

C6=C7 E: C5 and Si8 on opposite sides

SMILES: C=CCOC/C=C/[Si](C)(C)C

---

atom x y z
C1 2.089 -1.309 -3.054
C2 1.152 -0.674 -2.335
C3 1.450 -0.179 -1.005
C4 0.629 0.466 -0.149
C5 1.137 0.825 1.208
Cl6 1.188 2.612 1.431
C7 -0.786 0.810 -0.491
O8 -1.146 0.975 -1.640
C9 -1.789 0.895 0.648
C10 -2.038 -0.460 1.244
C11 -1.912 -0.748 2.539
H12 1.878 -1.685 -4.044
H13 3.088 -1.454 -2.666
H14 0.164 -0.510 -2.735
H15 2.457 -0.391 -0.653
H16 0.506 0.442 2.004
H17 2.152 0.470 1.349
H18 -1.437 1.588 1.415
H19 -2.704 1.294 0.213
H20 -2.350 -1.236 0.554
H21 -2.116 -1.739 2.916
H22 -1.615 0.006 3.256

Bonds of each atom but hydrogen, with their lengths:
C1: C2 1.341, H12 1.080, H13 1.081
C2: C1 1.341, C3 1.450, H14 1.078
C3: C2 1.450, C4 1.350, H15 1.088
C4: C3 1.350, C5 1.493, C7 1.496
C5: C4 1.493, Cl6 1.802, H16 1.086, H17 1.084
Cl6: C5 1.802
C7: C4 1.496, O8 1.215, C9 1.520
O8: C7 1.215
C9: C7 1.520, C10 1.501, H18 1.092, H19 1.089
C10: C9 1.501, C11 1.333, H20 1.084
C11: C10 1.333, H21 1.080, H22 1.082

Double bonds: C1=C2, C3=C4, C7=O8, C10=C11

C3=C4 E: C2 and C5 on opposite sides

SMILES: C=C/C=C(/CCl)C(=O)CC=C

---

atom x y z
C1 -0.115 -1.012 1.738
O2 -0.812 -0.145 0.863
C3 -0.049 0.952 0.463
S4 1.268 0.557 -0.723
C5 0.234 0.003 -2.060
Br6 -0.773 1.426 -2.949
H7 0.194 -0.479 2.641
H8 0.768 -1.432 1.252
H9 -0.800 -1.810 2.004
H10 -0.727 1.658 -0.011
H11 0.457 1.429 1.307
H12 0.864 -0.443 -2.819
H13 -0.509 -0.703 -1.705

Bonds of each atom but hydrogen, with their lengths:
C1: O2 1.415, H7 1.093, H8 1.092, H9 1.085
O2: C1 1.415, C3 1.395
C3: O2 1.395, S4 1.816, H10 1.088, H11 1.094
S4: C3 1.816, C5 1.779
C5: S4 1.779, Br6 1.957, H12 1.083, H13 1.085
Br6: C5 1.957

SMILES: COCSCBr